Reaction enthalpies from bond strengths (computed, isolated molecules, 298.15 K, bond dissociation enthalpies in kcal/mol, from a machine-learned potential, ±0.5 kcal/mol):

CS(=O)(=O)OCCCO + CCl (chloromethane) → CCCOS(C)(=O)=O + OCCl
Broken: C-C in CS(=O)(=O)OCCCO 90.8, C-Cl in CCl (chloromethane) 83.6
Formed: C-C in CCCOS(C)(=O)=O 91.2, C-Cl in OCCl 83.2
ΔH = 174.4 - 174.4 = -0.0 kcal/mol